Relaxed molecules, calculated positions (Å). Atoms in the order of the SMILES, hydrogens last

atom x y z
C1 -1.729 0.713 1.033
Si2 0.042 0.209 0.732
C3 1.143 1.718 0.773
C4 0.609 -1.070 1.954
C5 0.146 -0.515 -1.008
C6 -0.359 0.229 -2.205
Br7 -2.197 -0.307 -2.595
N8 0.685 -1.678 -1.098
O9 0.715 -2.154 -2.418
H10 -2.396 -0.146 0.972
H11 -1.834 1.160 2.023
H12 -2.067 1.445 0.298
H13 1.117 2.181 1.760
H14 2.177 1.456 0.552
H15 0.822 2.470 0.050
H16 1.643 -1.359 1.763
H17 -0.004 -1.968 1.887
H18 0.542 -0.682 2.971
H19 -0.406 1.298 -2.027
H20 0.211 0.010 -3.101
H21 1.138 -3.009 -2.315

Bonds of each atom but hydrogen, with their lengths:
C1: Si2 1.866, H10 1.089, H11 1.091, H12 1.091
Si2: C1 1.866, C3 1.868, C4 1.858, C5 1.887
C3: Si2 1.868, H13 1.091, H14 1.089, H15 1.091
C4: Si2 1.858, H16 1.090, H17 1.089, H18 1.091
C5: Si2 1.887, C6 1.497, N8 1.285
C6: C5 1.497, Br7 1.954, H19 1.085, H20 1.084
Br7: C6 1.954
N8: C5 1.285, O9 1.404
O9: N8 1.404, H21 0.959

Double bond: C5=N8

C5=N8 E: Si2 and O9 on opposite sides

SMILES: C[Si](C)(C)/C(CBr)=N/O

---

atom x y z
C1 -2.363 2.806 -2.775
S2 -0.906 3.127 -1.838
O3 -1.148 4.280 -1.027
O4 0.233 3.082 -2.707
C5 -0.783 1.708 -0.809
C6 0.353 0.903 -0.630
C7 -0.045 -0.040 0.299
C8 0.670 -1.153 0.921
C9 1.666 -1.826 0.211
C10 2.361 -2.879 0.788
C11 2.037 -3.257 2.079
F12 2.699 -4.278 2.639
C13 1.057 -2.615 2.813
C14 0.378 -1.555 2.228
N15 -1.340 0.253 0.590
N16 -1.818 1.311 -0.075
H17 -2.494 3.670 -3.422
H18 -2.217 1.903 -3.360
H19 -3.197 2.707 -2.087
H20 1.316 1.023 -1.090
H21 1.889 -1.529 -0.803
H22 3.131 -3.412 0.251
H23 0.847 -2.934 3.823
H24 -0.365 -1.021 2.806
H25 -1.961 -0.272 1.180

Bonds of each atom but hydrogen, with their lengths:
C1: S2 1.762, H17 1.087, H18 1.086, H19 1.086
S2: C1 1.762, O3 1.430, O4 1.433, C5 1.757
O3: S2 1.430
O4: S2 1.433
C5: S2 1.757, C6 1.404, N16 1.330
C6: C5 1.404, C7 1.382, H20 1.074
C7: C6 1.382, C8 1.462, N15 1.359
C8: C7 1.462, C9 1.396, C14 1.398
C9: C8 1.396, C10 1.387, H21 1.080
C10: C9 1.387, C11 1.384, H22 1.080
C11: C10 1.384, F12 1.340, C13 1.383
F12: C11 1.340
C13: C11 1.383, C14 1.388, H23 1.080
C14: C8 1.398, C13 1.388, H24 1.082
N15: C7 1.359, N16 1.338, H25 1.005
N16: C5 1.330, N15 1.338

Double bonds: S2=O3, S2=O4
Aromatic bonds: C5:C6, C5:N16, C6:C7, C7:N15, C8:C9, C8:C14, C9:C10, C10:C11, C11:C13, C13:C14, N15:N16

SMILES: CS(=O)(=O)c1cc(-c2ccc(F)cc2)[nH]n1

---

atom x y z
C1 1.502 0.202 -3.038
C2 0.648 0.897 -2.547
C3 -0.378 1.707 -1.947
C4 -1.789 1.199 -1.892
C5 -0.993 1.282 -0.616
C6 -0.533 0.042 0.015
C7 -0.460 -0.137 1.333
S8 0.030 -1.688 1.982
C9 1.621 -1.361 2.677
O10 -0.855 -2.007 3.063
O11 0.207 -2.604 0.893
H12 2.251 -0.410 -3.474
H13 -0.252 2.773 -2.069
H14 -1.964 0.211 -2.292
H15 -2.587 1.911 -2.030
H16 -1.236 2.093 0.055
H17 -0.248 -0.779 -0.633
H18 -0.735 0.608 2.068
H19 1.523 -0.591 3.438
H20 1.947 -2.295 3.128
H21 2.300 -1.056 1.887

Bonds of each atom but hydrogen, with their lengths:
C1: C2 1.206, H12 1.061
C2: C1 1.206, C3 1.438
C3: C2 1.438, C4 1.501, C5 1.527, H13 1.080
C4: C3 1.501, C5 1.506, H14 1.080, H15 1.078
C5: C3 1.527, C4 1.506, C6 1.465, H16 1.080
C6: C5 1.465, C7 1.332, H17 1.084
C7: C6 1.332, S8 1.751, H18 1.082
S8: C7 1.751, C9 1.767, O10 1.433, O11 1.434
C9: S8 1.767, H19 1.087, H20 1.087, H21 1.085
O10: S8 1.433
O11: S8 1.434

Double bonds: C6=C7, S8=O10, S8=O11
Triple bond: C1#C2

C6=C7 E: C5 and S8 on opposite sides

SMILES: C#C[C@H]1C[C@H]1/C=C/S(C)(=O)=O